## Bond lengths and angles, computed (gas phase, atoms numbered as in the SMILES, hydrogens last)

### CC[C@H]1CC[C@@H]2C[C@]3(OC)[C@H](C[Si](C)(C)C)OCC[C@]23C1

| bond | length (Å) |
| --- | --- |
| C1-C2 | 1.523 |
| C2-C3 | 1.529 |
| C3-C4 | 1.543 |
| C4-C5 | 1.540 |
| C5-C6 | 1.508 |
| C6-C7 | 1.542 |
| C7-C8 | 1.553 |
| C8-O9 | 1.419 |
| O9-C10 | 1.415 |
| C8-C11 | 1.525 |
| C11-C12 | 1.517 |
| C12-Si13 | 1.884 |
| Si13-C14 | 1.866 |
| Si13-C15 | 1.872 |
| Si13-C16 | 1.871 |
| C11-O17 | 1.421 |
| O17-C18 | 1.416 |
| C18-C19 | 1.514 |
| C19-C20 | 1.542 |
| C20-C21 | 1.519 |
| C21-C3 | 1.547 |
| C20-C6 | 1.534 |
| C20-C8 | 1.581 |

| angle | value (degrees) |
| --- | --- |
| C1-C2-C3 | 114.2 |
| C2-C3-C4 | 109.2 |
| C2-C3-C21 | 111.2 |
| C4-C3-C21 | 114.1 |
| C3-C4-C5 | 115.7 |
| C4-C5-C6 | 104.1 |
| C5-C6-C7 | 134.0 |
| C5-C6-C20 | 113.3 |
| C7-C6-C20 | 89.0 |
| C6-C7-C8 | 86.5 |
| C7-C8-O9 | 106.4 |
| C7-C8-C11 | 118.3 |
| C7-C8-C20 | 86.9 |
| O9-C8-C11 | 111.0 |

### CC[C@H]1CC[C@@H]2C[C@]3(OC)[C@@H](C[Si](C)(C)C)OCC[C@]23C1

| bond | length (Å) |
| --- | --- |
| C1-C2 | 1.523 |
| C2-C3 | 1.529 |
| C3-C4 | 1.545 |
| C4-C5 | 1.542 |
| C5-C6 | 1.507 |
| C6-C7 | 1.542 |
| C7-C8 | 1.557 |
| C8-O9 | 1.410 |
| O9-C10 | 1.424 |
| C8-C11 | 1.538 |
| C11-C12 | 1.516 |
| C12-Si13 | 1.884 |
| Si13-C14 | 1.872 |
| Si13-C15 | 1.866 |
| Si13-C16 | 1.871 |
| C11-O17 | 1.429 |
| O17-C18 | 1.425 |
| C18-C19 | 1.530 |
| C19-C20 | 1.531 |
| C20-C21 | 1.519 |
| C21-C3 | 1.547 |
| C20-C6 | 1.531 |
| C20-C8 | 1.577 |

| angle | value (degrees) |
| --- | --- |
| C1-C2-C3 | 114.5 |
| C2-C3-C4 | 110.9 |
| C2-C3-C21 | 109.3 |
| C4-C3-C21 | 114.1 |
| C3-C4-C5 | 115.9 |
| C4-C5-C6 | 104.5 |
| C5-C6-C7 | 133.6 |
| C5-C6-C20 | 112.9 |
| C7-C6-C20 | 89.8 |
| C6-C7-C8 | 86.9 |
| C7-C8-O9 | 107.2 |
| C7-C8-C11 | 117.1 |
| C7-C8-C20 | 87.6 |
| O9-C8-C11 | 114.5 |